Computed bond strengths (isolated molecules, 298.15 K, ±0.5 kcal/mol):

CC(C)(C)CSC(=O)Cc1ccc(F)cc1

| bond | radicals formed | bond dissociation enthalpy (kcal/mol) |
| --- | --- | --- |
| C-C | [CH3] + C[C](C)CSC(=O)Cc1ccc(F)cc1 | 86.7 |
| C-C | C[C](C)C + [CH2]SC(=O)Cc1ccc(F)cc1 | 83.1 |
| C-S | [CH2]C(C)(C)C + O=C([S])Cc1ccc(F)cc1 | 80.4 |
| C-S | CC(C)(C)C[S] + O=[C]Cc1ccc(F)cc1 | 77.1 |
| C-C | CC(C)(C)CS[C]=O + [CH2]c1ccc(F)cc1 | 71.2 |
| C-C | [CH2]C(=O)SCC(C)(C)C + Fc1cc[c]cc1 | 99.0 |
| C-F | CC(C)(C)CSC(=O)Cc1cc[c]cc1 + [F] | 126.5 |
| C-H | [CH2]C(C)(C)CSC(=O)Cc1ccc(F)cc1 + [H] | 102.6 |
| C-H | CC(C)(C)[CH]SC(=O)Cc1ccc(F)cc1 + [H] | 96.5 |
| C-H | CC(C)(C)CSC(=O)[CH]c1ccc(F)cc1 + [H] | 85.3 |
| C-H | CC(C)(C)CSC(=O)Cc1[c]cc(F)cc1 + [H] | 113.2 |
| C-H | CC(C)(C)CSC(=O)Cc1c[c]c(F)cc1 + [H] | 115.2 |

NCc1c[nH]c2cc(N)ccc12

| bond | radicals formed | bond dissociation enthalpy (kcal/mol) |
| --- | --- | --- |
| C-N | [NH2] + [CH2]c1c[nH]c2cc(N)ccc12 | 72.4 |
| C-C | [CH2]N + Nc1ccc2[c]c[nH]c2c1 | 102.5 |
| C-N | NCc1c[nH]c2c[c]ccc12 + [NH2] | 103.1 |
| N-H | [NH]Cc1c[nH]c2cc(N)ccc12 + [H] | 100.1 |
| C-H | N[CH]c1c[nH]c2cc(N)ccc12 + [H] | 82.0 |
| C-H | NCc1[c][nH]c2cc(N)ccc12 + [H] | 119.2 |
| N-H | NCC1=C[N]c2cc(N)ccc21 + [H] | 86.8 |
| C-H | NCc1c[nH]c2[c]c(N)ccc12 + [H] | 114.2 |
| N-H | [NH]c1ccc2c(CN)c[nH]c2c1 + [H] | 87.3 |
| C-H | NCc1c[nH]c2cc(N)[c]cc12 + [H] | 113.5 |
| C-H | NCc1c[nH]c2cc(N)c[c]c12 + [H] | 112.5 |

C=CN1CCC(CC)CC1

| bond | radicals formed | bond dissociation enthalpy (kcal/mol) |
| --- | --- | --- |
| C-N | [CH]=C + CCC1CC[N]CC1 | 92.4 |
| C-C | C=CN1CC[CH]CC1 + [CH2]C | 83.7 |
| C-C | [CH2]C1CCN(C=C)CC1 + [CH3] | 84.8 |
| C-H | [CH]=CN1CCC(CC)CC1 + [H] | 107.5 |
| C-H | C=[C]N1CCC(CC)CC1 + [H] | 101.9 |
| C-H | C=CN1[CH]CC(CC)CC1 + [H] | 87.0 |
| C-H | C=CN1C[CH]C(CC)CC1 + [H] | 95.4 |
| C-H | C=CN1CC[C](CC)CC1 + [H] | 93.1 |
| C-H | C=CN1CCC([CH]C)CC1 + [H] | 94.0 |
| C-H | [CH2]CC1CCN(C=C)CC1 + [H] | 96.5 |